Geometry (calculated, isolated molecules, Å, at the energy minimum)

C[S@](=O)CC(=N)[C@H]1CO1, C5H9NO2S

18
C[S@](=O)CC(=N)[C@H]1CO1
C -0.5840 2.1337 -1.4893
S -1.3319 1.7981 0.1037
O -0.3234 2.1459 1.1355
C -1.3686 -0.0215 -0.0217
C -0.0191 -0.6352 -0.2274
N 0.3173 -1.0360 -1.3882
C 0.8666 -0.7253 0.9723
C 1.1714 -2.0427 1.5441
O 2.1242 -1.3466 0.7391
H -0.4836 3.2142 -1.5490
H 0.3894 1.6538 -1.5476
H -1.2382 1.7684 -2.2787
H -2.0291 -0.2728 -0.8501
H -1.8160 -0.3380 0.9211
H 1.2700 -1.4056 -1.3424
H 0.8829 0.1522 1.6079
H 0.7446 -2.9225 1.0788
H 1.4276 -2.1201 2.5920

Rotational constants (GHz): 2.614, 0.888, 0.792

C[S@](=O)CC(=N)[C@@H]1CO1, C5H9NO2S

18
C[S@](=O)CC(=N)[C@@H]1CO1
C 2.1659 -1.1642 -0.3339
S 1.7707 -0.0154 0.9821
O 0.7482 -0.6722 1.8335
C 0.9053 1.2292 -0.0408
C -0.3731 0.7015 -0.6134
N -0.3791 0.1831 -1.7766
C -1.5803 0.7771 0.2614
C -2.1527 -0.4557 0.7980
O -2.7699 0.2363 -0.2972
H 1.2593 -1.4478 -0.8628
H 2.8746 -0.6954 -1.0146
H 2.6218 -2.0225 0.1531
H 1.5937 1.5274 -0.8296
H 0.7327 2.0650 0.6363
H -1.3305 -0.1275 -1.9890
H -1.7113 1.6957 0.8226
H -2.7001 -0.4238 1.7292
H -1.6753 -1.3909 0.5416

Rotational constants (GHz): 2.451, 1.000, 0.867

CC(=O)O[C@H]1CN1c1ccc(F)cc1, C10H10FNO2

24
CC(=O)O[C@H]1CN1c1ccc(F)cc1
C -1.5163 4.0310 0.1968
C -1.2879 2.5632 0.3748
O -0.9918 2.0126 1.4015
O -1.4539 1.9035 -0.7980
C -1.1881 0.5277 -0.7343
C -0.8532 -0.1494 -1.9955
N 0.1685 0.1386 -0.9803
C 0.7060 -0.9354 -0.2268
C 1.2653 -2.0330 -0.8749
C 1.8634 -3.0517 -0.1407
C 1.8866 -2.9503 1.2370
F 2.4625 -3.9339 1.9527
C 1.3360 -1.8708 1.9041
C 0.7431 -0.8551 1.1649
H -1.5348 4.5134 1.1670
H -0.7073 4.4426 -0.4043
H -2.4477 4.2031 -0.3364
H -1.7371 0.0079 0.0388
H -1.1746 -1.1773 -2.1071
H -0.7710 0.4352 -2.8995
H 1.2426 -2.0861 -1.9547
H 2.3052 -3.9103 -0.6236
H 1.3745 -1.8308 2.9824
H 0.3099 0.0052 1.6562

Rotational constants (GHz): 1.745, 0.337, 0.290